**Computed conformers of COC(=O)[C@@H]1C(=O)NC(=O)[C@@H]1CF (gas phase, atoms numbered as in the SMILES, hydrogens last, ±0.4 kJ/mol)**

conformer,shape,energy above the lowest (kJ/mol)
1,C1-O2-C3-O4 0°; O2-C3-C5-C6 -117°; C9-C11-C12-F13 -178°,0.00
2,C1-O2-C3-O4 -4°; O2-C3-C5-C6 18°; C9-C11-C12-F13 -60°,1.97
3,C1-O2-C3-O4 5°; O2-C3-C5-C6 -165°; C9-C11-C12-F13 -63°,5.34
4,C1-O2-C3-O4 1°; O2-C3-C5-C6 55°; C9-C11-C12-F13 176°,5.98